Computed bonds broken and formed (isolated molecules, 298.15 K, bond dissociation enthalpies in kJ/mol, ±2 kJ/mol):

CCC(CCN)CCN(C)C + hydrogen chloride, Cl → CCC(Cl)CCN + CCN(C)C
Broken: C-C in CCC(CCN)CCN(C)C 363, Cl-H in hydrogen chloride, Cl 431
Formed: C-Cl in CCC(Cl)CCN 358, C-H in CCN(C)C 423
ΔH = 794 - 781 = 13 kJ/mol